Calculated conformers (gas phase, atoms numbered as in the SMILES, hydrogens last, from a machine-learned potential, ±0.1 kcal/mol)

Nc1ccc([C@H]2N[C@H]2c2ccc(F)cc2)cc1

conformer: shape | energy above the lowest (kcal/mol)
1: H18-N1-C2-C3 -28°; C4-C5-C6-N7 12°; N7-C8-C9-C10 -5° | 0.00
2: H18-N1-C2-C3 -27°; C4-C5-C6-N7 -180°; N7-C8-C9-C10 -18° | 0.17
3: H18-N1-C2-C3 156°; C4-C5-C6-N7 -138°; N7-C8-C9-C10 -155° | 2.42
4: H18-N1-C2-C3 26°; C4-C5-C6-N7 -24°; N7-C8-C9-C10 137° | 2.53
5: H18-N1-C2-C3 -26°; C4-C5-C6-N7 -24°; N7-C8-C9-C10 -42° | 2.57

C#C[C@]12C[C@H](S(N)(=O)=O)[C@@]1(CCO)CS2

1: C4-C5-S6-N7 171°; C5-S6-N7-H20 -72°; C5-C10-C11-C12 88°; C10-C11-C12-O13 -69°; C11-C12-O13-H26 -48°; hydrogen bond N7-H···O13 1.97 Å; hydrogen bond O13-H···O8 2.10 Å | 0.00
2: C4-C5-S6-N7 62°; C5-S6-N7-H20 116°; C5-C10-C11-C12 77°; C10-C11-C12-O13 60°; C11-C12-O13-H26 -171° | 2.35
3: C4-C5-S6-N7 73°; C5-S6-N7-H20 -122°; C5-C10-C11-C12 -179°; C10-C11-C12-O13 -78°; C11-C12-O13-H26 -63° | 2.95
4: C4-C5-S6-N7 -154°; C5-S6-N7-H20 94°; C5-C10-C11-C12 -47°; C10-C11-C12-O13 98°; C11-C12-O13-H26 -110°; hydrogen bond N7-H···O13 2.04 Å; hydrogen bond O13-H···O8 1.92 Å | 3.16
5: C4-C5-S6-N7 72°; C5-S6-N7-H20 -122°; C5-C10-C11-C12 -176°; C10-C11-C12-O13 -81°; C11-C12-O13-H26 -178° | 3.18

C#C[C@]12C[C@@H](S(N)(=O)=O)[C@]1(CCO)CS2

1: C4-C5-S6-N7 175°; C5-S6-N7-H20 -86°; C5-C10-C11-C12 -102°; C10-C11-C12-O13 69°; C11-C12-O13-H26 52°; hydrogen bond N7-H···O13 2.02 Å; hydrogen bond O13-H···O8 1.99 Å | 0.00
2: C4-C5-S6-N7 47°; C5-S6-N7-H20 -137°; C5-C10-C11-C12 -98°; C10-C11-C12-O13 83°; C11-C12-O13-H26 -76°; hydrogen bond N7-H···O13 2.00 Å; hydrogen bond O13-H···O8 1.95 Å | 0.85
3: C4-C5-S6-N7 161°; C5-S6-N7-H20 -60°; C5-C10-C11-C12 -121°; C10-C11-C12-O13 50°; C11-C12-O13-H26 173°; hydrogen bond N7-H···O13 1.95 Å | 1.45
4: C4-C5-S6-N7 -92°; C5-S6-N7-H20 -105°; C5-C10-C11-C12 -119°; C10-C11-C12-O13 39°; C11-C12-O13-H26 49°; hydrogen bond O13-H···O8 1.97 Å | 1.80
5: C4-C5-S6-N7 -68°; C5-S6-N7-H20 124°; C5-C10-C11-C12 -89°; C10-C11-C12-O13 -82°; C11-C12-O13-H26 178° | 2.54

C#CCCC(=O)N(C)CCC#C

1: C2-C3-C4-C5 -180°; C3-C4-C5-O6 2°; C4-C5-N7-C8 7°; C5-N7-C9-C10 -76°; N7-C9-C10-C11 -62° | 0.00
2: C2-C3-C4-C5 -179°; C3-C4-C5-O6 0°; C4-C5-N7-C8 -178°; C5-N7-C9-C10 -102°; N7-C9-C10-C11 59° | 0.49
3: C2-C3-C4-C5 180°; C3-C4-C5-O6 -1°; C4-C5-N7-C8 11°; C5-N7-C9-C10 -81°; N7-C9-C10-C11 -176° | 0.79
4: C2-C3-C4-C5 -74°; C3-C4-C5-O6 -18°; C4-C5-N7-C8 1°; C5-N7-C9-C10 -79°; N7-C9-C10-C11 -61° | 0.99
5: C2-C3-C4-C5 180°; C3-C4-C5-O6 -3°; C4-C5-N7-C8 -178°; C5-N7-C9-C10 -91°; N7-C9-C10-C11 -180° | 1.02

CC(=O)OC(=O)CC(=O)CO

1: C1-C2-O4-C5 165°; C2-O4-C5-O6 163°; O4-C5-C7-C8 -46°; C5-C7-C8-O9 -21°; C7-C8-C10-O11 173°; hydrogen bond O11-H···O9 2.06 Å | 0.00
2: C1-C2-O4-C5 -159°; C2-O4-C5-O6 -156°; O4-C5-C7-C8 52°; C5-C7-C8-O9 -30°; C7-C8-C10-O11 175°; hydrogen bond O11-H···O9 2.05 Å | 0.38
3: C1-C2-O4-C5 -41°; C2-O4-C5-O6 -19°; O4-C5-C7-C8 -78°; C5-C7-C8-O9 -5°; C7-C8-C10-O11 178°; hydrogen bond O11-H···O9 2.05 Å | 0.94
4: C1-C2-O4-C5 176°; C2-O4-C5-O6 97°; O4-C5-C7-C8 52°; C5-C7-C8-O9 -94°; C7-C8-C10-O11 -26°; hydrogen bond O11-H···O3 2.09 Å | 0.95
5: C1-C2-O4-C5 -170°; C2-O4-C5-O6 -146°; O4-C5-C7-C8 140°; C5-C7-C8-O9 -107°; C7-C8-C10-O11 0°; hydrogen bond O11-H···O6 2.06 Å | 1.94

C[S@](=O)CNC(=O)[C@H](N)C(N)=O

1: C1-S2-C4-N5 59°; S2-C4-N5-C6 -107°; C4-N5-C6-O7 -4°; N5-C6-C8-N9 3°; C6-C8-N9-H20 113°; hydrogen bond N5-H···N9 2.12 Å; hydrogen bond N9-H···O12 2.07 Å; hydrogen bond N11-H···O7 2.02 Å | 0.00
2: C1-S2-C4-N5 176°; S2-C4-N5-C6 98°; C4-N5-C6-O7 5°; N5-C6-C8-N9 5°; C6-C8-N9-H20 -130°; hydrogen bond N5-H···N9 2.11 Å; hydrogen bond N9-H···O12 2.07 Å; hydrogen bond N11-H···O7 2.03 Å | 0.97
3: C1-S2-C4-N5 -76°; S2-C4-N5-C6 102°; C4-N5-C6-O7 -2°; N5-C6-C8-N9 5°; C6-C8-N9-H20 113°; hydrogen bond N5-H···N9 2.08 Å; hydrogen bond N9-H···O12 2.06 Å; hydrogen bond N11-H···O7 2.03 Å | 1.38
4: C1-S2-C4-N5 -74°; S2-C4-N5-C6 100°; C4-N5-C6-O7 0°; N5-C6-C8-N9 169°; C6-C8-N9-H20 12°; hydrogen bond N5-H···O12 1.96 Å; hydrogen bond N9-H···O7 2.07 Å | 1.69
5: C1-S2-C4-N5 -179°; S2-C4-N5-C6 87°; C4-N5-C6-O7 4°; N5-C6-C8-N9 169°; C6-C8-N9-H20 12°; hydrogen bond N5-H···O12 1.97 Å; hydrogen bond N9-H···O7 2.07 Å | 2.00